Distorted molecules, computed positions (pm) and forces (nN, ±0.014). Atoms in the order of the SMILES, hydrogens last

C#CC/C=C\O[C@@H](C=C)c1ccncc1

Energy above the relaxed shape: 798 zJ

{"atoms": ["C", "C", "C", "C", "C", "O", "C", "C", "C", "C", "C", "C", "N", "C", "C", "H", "H", "H", "H", "H", "H", "H", "H", "H", "H", "H", "H", "H"],
 "positions": [[-374.6, 47.8, -155.8], [-332.9, -42.6, -86.4], [-290.0, -146.1, -14.2], [-219.8, -118.1, 119.5], [-102.8, -108.8, 142.2], [-13.0, -162.9, 71.4], [116.8, -96.3, 78.9], [224.4, -174.9, -5.1], [306.8, -114.3, -102.9], [119.1, 48.0, 31.9], [21.6, 94.2, -60.4], [23.1, 226.8, -98.5], [106.8, 323.7, -35.3], [177.5, 289.5, 61.1], [193.1, 151.7, 77.5], [-417.6, 126.1, -210.9], [-207.2, -198.7, -72.4], [-365.2, -236.4, -4.1], [-297.4, -82.4, 194.7], [-62.9, -69.6, 257.7], [144.2, -103.6, 179.1], [220.6, -272.3, 10.6], [368.3, -180.7, -173.6], [300.1, -22.0, -129.0], [-53.4, 33.0, -119.5], [-45.0, 274.6, -188.1], [264.3, 363.3, 89.2], [259.1, 131.3, 166.3]],
 "forces": [[0.586, -1.329, 1.232], [-3.868, 7.499, -4.783], [5.268, -12.095, 3.774], [-22.816, 1.883, -2.089], [13.683, 3.916, 13.269], [8.235, -1.358, -5.752], [2.334, -0.423, -4.088], [0.617, 9.867, -4.06], [-1.857, -13.753, 3.804], [-4.64, 0.945, -1.409], [-1.801, -0.541, -3.358], [-0.11, 4.75, -0.959], [-8.027, 2.019, -7.849], [7.09, -1.553, 0.498], [4.364, -1.761, 8.856], [-0.174, 0.648, -0.511], [-1.428, 0.829, 0.401], [1.604, 3.213, 0.0], [2.282, -0.596, -1.184], [-1.729, -1.499, -5.092], [0.873, 0.203, 3.067], [0.408, -6.984, 0.884], [-1.299, 1.536, 2.468], [-0.612, 9.267, -1.913], [1.793, 0.5, 1.875], [2.841, -2.482, 4.089], [-3.266, -2.231, 0.502], [-0.352, -0.464, -1.673]]}

Bond to hydrogen, length, relaxed length, force on H away from its neighbour:
C1–H16 105.0 106.3 0.823
C3–H17 114.1 108.9 -1.624
C3–H18 117.9 109.2 -3.483
C4–H19 113.8 108.0 -2.525
C5–H20 128.3 108.4 -5.578
C7–H21 104.1 109.8 3.167
C8–H22 98.7 108.4 7.015
C9–H23 114.8 108.0 -3.103
C9–H24 96.2 108.1 9.458
C11–H25 113.4 108.1 -2.433
C12–H26 122.3 108.2 -5.549
C14–H27 117.3 108.2 -3.699
C15–H28 112.5 108.2 -1.443

C=CC/C=C\OCC(=C)Cl

Energy above the relaxed shape: 904 zJ

{"atoms": ["C", "C", "C", "C", "C", "O", "C", "C", "C", "Cl", "H", "H", "H", "H", "H", "H", "H", "H", "H", "H", "H"],
 "positions": [[-245.4, -94.0, 89.4], [-270.7, -24.5, -43.1], [-179.3, 102.7, -79.4], [-86.9, 132.9, 40.6], [44.3, 125.6, 15.1], [115.9, 70.6, -89.4], [241.3, 30.8, -49.6], [242.0, -106.8, 2.7], [152.1, -173.5, 25.7], [422.6, -134.8, 34.3], [-162.4, -53.5, 169.3], [-314.4, -178.6, 98.8], [-338.6, -59.6, -105.9], [-127.2, 71.6, -169.9], [-262.4, 173.8, -105.0], [-136.8, 186.0, 102.7], [105.8, 180.4, 108.9], [298.0, 24.6, -168.1], [296.5, 112.6, -9.4], [151.6, -280.8, 70.1], [40.2, -130.8, 3.8]],
 "forces": [[-0.16, 4.991, -6.506], [9.754, 0.715, 13.099], [-3.992, -4.564, 1.188], [2.805, -4.538, -13.538], [2.646, 3.412, 6.896], [-4.572, 2.043, 1.811], [3.175, -0.471, -9.776], [24.639, 17.448, -3.789], [-26.168, -18.927, 6.344], [-2.221, -0.88, -0.058], [-3.957, -2.165, -3.615], [1.053, 0.309, 1.296], [-4.698, -2.405, -4.188], [0.325, 0.741, -0.007], [2.254, 0.371, 0.522], [-3.252, 5.344, 7.936], [-1.253, -2.885, -4.431], [-1.91, -0.178, 5.379], [0.663, 0.068, 2.065], [0.289, 3.389, -1.468], [4.58, -1.818, 0.837]]}

Bond to hydrogen, length, relaxed length, force on H away from its neighbour:
C1–H11 122.1 108.3 -5.773
C1–H12 109.6 107.9 -0.790
C2–H13 98.9 108.5 6.737
C3–H14 109.0 109.2 -0.050
C3–H15 112.3 109.3 -1.552
C4–H16 95.7 108.2 9.806
C5–H17 124.8 108.4 -5.213
C7–H18 131.5 109.0 -5.662
C7–H19 106.6 109.5 1.175
C9–H20 116.1 107.9 -3.694
C9–H21 121.8 108.0 -4.997

CSCCCCF

Energy above the relaxed shape: 699 zJ

{"atoms": ["C", "S", "C", "C", "C", "C", "F", "H", "H", "H", "H", "H", "H", "H", "H", "H", "H", "H"],
 "positions": [[79.7, -52.4, -260.8], [73.6, -171.8, -128.6], [140.9, -58.6, 15.8], [47.7, 37.3, 57.4], [-99.5, -25.2, 102.7], [-198.4, 112.4, 131.2], [-149.2, 171.7, 268.1], [84.9, -94.1, -351.9], [173.5, -5.3, -270.9], [22.3, 43.9, -236.5], [158.9, -138.2, 105.6], [235.7, -28.3, -20.4], [83.8, 99.4, 146.4], [7.2, 99.0, -6.6], [-74.0, -102.0, 176.3], [-140.9, -73.7, 15.4], [-198.1, 179.7, 48.7], [-287.7, 28.8, 179.3]],
 "forces": [[-0.192, 5.438, 5.701], [1.075, 1.008, 1.904], [1.686, -9.257, -0.029], [-4.53, -0.661, 9.59], [3.444, 5.47, -1.274], [1.271, -11.705, 10.076], [-1.516, -1.075, -5.748], [-2.537, -2.681, -5.277], [3.18, 0.561, 1.333], [-0.469, -2.916, -1.675], [-0.409, 2.753, -3.474], [1.37, 0.887, -0.269], [-0.578, -1.383, -1.805], [-1.35, 5.73, -6.507], [-1.685, 0.895, 1.032], [-0.315, -0.07, -0.295], [-0.772, 1.003, -0.083], [2.331, 6.001, -3.199]]}

Bond to hydrogen, length, relaxed length, force on H away from its neighbour:
C1–H8 100.3 108.6 5.775
C1–H9 105.4 108.8 2.952
C1–H10 114.7 108.8 -2.568
C3–H11 121.3 109.1 -4.438
C3–H12 105.9 109.1 1.572
C4–H13 114.4 109.1 -2.338
C4–H14 97.7 109.3 8.442
C5–H15 109.4 109.3 -0.327
C5–H16 108.1 109.2 0.390
C6–H17 106.5 109.1 0.696
C6–H18 131.4 108.9 -6.571

COc1ccc(CC(=O)C(=O)CSC)cc1

Energy above the relaxed shape: 78 zJ

{"atoms": ["C", "O", "C", "C", "C", "C", "C", "C", "O", "C", "O", "C", "S", "C", "C", "C", "H", "H", "H", "H", "H", "H", "H", "H", "H", "H", "H", "H", "H", "H"],
 "positions": [[117.6, -114.1, -403.0], [188.3, -64.6, -290.0], [111.2, 9.2, -201.5], [-25.3, 35.2, -217.9], [-93.0, 109.4, -120.3], [-21.2, 156.4, -8.1], [-99.0, 227.4, 99.9], [-174.5, 126.4, 180.7], [-298.4, 111.2, 182.5], [-87.5, 30.4, 273.9], [14.5, 70.3, 318.5], [-143.3, -104.4, 295.8], [-109.5, -194.7, 147.0], [71.2, -213.4, 161.7], [110.8, 127.9, 5.3], [179.0, 54.5, -93.3], [38.1, -183.2, -379.0], [196.0, -168.7, -459.3], [76.5, -34.0, -464.1], [-76.7, -1.0, -302.1], [-195.2, 125.7, -129.2], [-30.9, 283.3, 170.6], [-172.2, 298.5, 59.9], [-100.4, -148.2, 381.9], [-250.2, -101.2, 304.0], [109.4, -253.9, 70.0], [116.2, -110.6, 174.4], [94.3, -273.4, 244.3], [162.7, 164.4, 89.4], [286.7, 34.3, -81.2]],
 "forces": [[2.129, -0.521, -0.953], [-1.957, 0.5, 0.226], [0.218, -1.469, -2.17], [0.366, 0.998, 1.765], [4.215, -1.037, 0.148], [-3.321, 0.211, -0.648], [0.476, 1.611, 1.366], [-3.424, -2.311, 1.218], [4.366, 0.871, -0.283], [-3.791, 1.277, -2.454], [3.355, 1.128, 1.406], [-0.427, 0.367, -0.284], [0.778, -1.025, -1.226], [-0.595, 3.964, -0.874], [1.641, -1.055, -1.837], [1.587, 1.303, 3.035], [-0.317, -0.305, 0.618], [-1.047, 0.557, 0.218], [0.144, 0.186, -0.036], [-0.926, -0.545, -1.283], [-2.593, 0.561, -0.217], [-0.918, -1.009, -1.245], [0.323, -0.279, -0.051], [0.748, -0.94, 1.374], [-0.871, 0.14, 0.081], [0.016, -0.47, -0.606], [-0.588, -1.767, -0.117], [0.622, -1.46, 1.762], [0.967, 0.438, 1.411], [-1.178, 0.083, -0.344]]}

Bond to hydrogen, length, relaxed length, force on H away from its neighbour:
C1–H17 108.0 109.1 0.566
C1–H18 110.9 108.4 -1.125
C1–H19 108.8 109.1 0.103
C4–H20 105.1 107.8 1.669
C5–H21 103.9 108.3 2.658
C7–H22 113.0 108.9 -1.832
C7–H23 109.6 108.8 -0.378
C12–H24 105.7 108.7 1.812
C12–H25 107.3 108.7 0.878
C14–H26 107.3 108.7 0.701
C14–H27 112.9 108.7 -1.856
C14–H28 104.7 108.8 2.365
C15–H29 105.4 108.3 1.755
C16–H30 110.2 107.9 -1.204

C=C[C@H](C[C@H](C=C)C(=O)O)c1ccc(C#N)cc1

Energy above the relaxed shape: 118 zJ

{"atoms": ["C", "C", "C", "C", "C", "C", "C", "C", "O", "O", "C", "C", "C", "C", "C", "N", "C", "C", "H", "H", "H", "H", "H", "H", "H", "H", "H", "H", "H", "H", "H", "H", "H"],
 "positions": [[-242.9, -211.8, -125.0], [-195.7, -94.9, -165.3], [-108.4, -5.8, -87.3], [15.8, 29.5, -173.7], [106.4, 132.0, -110.0], [39.7, 267.7, -83.1], [19.5, 317.1, 36.8], [225.5, 157.7, -204.7], [225.9, 228.5, -297.8], [334.2, 82.6, -171.6], [-64.3, -66.0, 42.9], [22.9, -167.4, 51.7], [66.4, -220.4, 178.0], [11.8, -162.6, 292.9], [58.9, -210.7, 424.5], [88.7, -254.7, 523.2], [-76.8, -56.0, 288.3], [-112.0, -3.6, 162.5], [-223.0, -253.1, -29.8], [-309.2, -273.8, -188.6], [-224.3, -56.3, -261.6], [-162.3, 87.2, -66.5], [72.8, -56.0, -201.2], [-24.4, 72.7, -272.5], [143.9, 96.2, -18.0], [3.3, 322.8, -172.3], [50.9, 259.7, 126.3], [-35.2, 406.9, 48.2], [396.0, 92.3, -238.9], [64.5, -211.6, -35.3], [137.6, -299.1, 185.9], [-117.6, -15.7, 380.6], [-188.6, 72.5, 157.7]],
 "forces": [[-1.713, -1.304, -1.87], [-0.951, -0.412, -0.476], [2.081, 0.195, -0.082], [-2.872, 2.477, -2.352], [0.676, 3.237, -1.34], [-0.201, -1.377, -3.09], [0.457, -1.639, 2.197], [-0.084, -3.205, 3.736], [-0.406, 2.813, -3.531], [-3.392, -0.795, 3.462], [-2.773, 4.493, 2.078], [3.094, -3.641, 3.037], [-2.325, 2.637, -1.458], [2.219, -1.331, 1.793], [-3.147, 3.01, -8.344], [2.21, -2.738, 6.688], [-0.745, 1.106, -1.548], [-0.039, -2.318, 0.658], [0.54, -0.395, 1.339], [0.837, 1.035, 0.557], [-0.095, 0.004, -0.543], [0.197, -0.039, -0.034], [0.531, -1.481, -0.089], [0.963, -0.849, 2.031], [0.811, -0.858, 1.624], [0.565, -0.718, 0.946], [-0.347, 0.976, -0.888], [-0.401, 1.275, 0.492], [2.924, 0.697, -3.103], [0.328, -0.509, -1.142], [0.531, -0.652, -0.133], [0.175, 0.015, -0.396], [0.347, 0.292, -0.216]]}

Bond to hydrogen, length, relaxed length, force on H away from its neighbour:
C1–H19 105.7 108.2 1.462
C1–H20 110.8 108.0 -1.399
C2–H21 107.6 108.5 0.513
C3–H22 109.5 109.5 -0.137
C4–H23 106.4 109.2 1.498
C4–H24 115.1 109.2 -2.399
C5–H25 105.6 109.0 1.994
C6–H26 111.0 108.4 -1.302
C7–H27 110.9 108.3 -1.320
C7–H28 105.8 108.0 1.343
O10–H29 91.9 96.6 4.313
C12–H30 106.1 108.1 1.277
C13–H31 106.4 108.1 0.828
C17–H32 108.7 108.0 -0.397
C18–H33 108.1 108.1 -0.031

CO/C(CC(=O)O)=N\Cc1ccccc1

Energy above the relaxed shape: 517 zJ

{"atoms": ["C", "O", "C", "C", "C", "O", "O", "N", "C", "C", "C", "C", "C", "C", "C", "H", "H", "H", "H", "H", "H", "H", "H", "H", "H", "H", "H", "H"],
 "positions": [[67.0, 238.8, -179.3], [68.3, 156.7, -71.7], [133.5, 44.3, -63.2], [206.3, -17.2, -182.7], [285.6, -139.8, -180.3], [356.5, -172.3, -290.1], [286.0, -206.0, -70.3], [134.6, -37.2, 40.1], [69.8, 27.1, 162.1], [-83.7, -18.0, 150.7], [-120.6, -156.7, 165.5], [-245.8, -191.6, 163.6], [-346.9, -82.8, 132.8], [-312.4, 46.3, 124.2], [-181.7, 81.5, 128.3], [1.5, 318.5, -170.3], [24.7, 179.0, -275.9], [161.0, 271.7, -209.1], [270.6, 71.7, -227.5], [129.9, -29.2, -265.5], [224.1, -158.9, -11.6], [114.0, -28.9, 251.8], [68.0, 127.5, 170.9], [-42.1, -222.9, 193.0], [-276.5, -287.6, 163.1], [-450.3, -125.7, 133.0], [-380.7, 116.8, 105.7], [-150.4, 176.2, 114.7]],
 "forces": [[-1.814, -4.274, -7.912], [-1.006, 0.08, 4.492], [2.479, -7.556, 0.368], [-1.99, 7.579, -4.763], [7.023, -2.751, -8.831], [-5.958, 2.406, 9.184], [1.421, -2.474, -0.675], [-1.226, 6.907, 0.647], [-3.204, -11.097, -0.054], [1.138, 1.402, 0.68], [6.299, 4.737, 0.999], [-7.163, 7.135, -2.92], [-0.222, -8.319, 2.366], [0.95, -2.59, -0.189], [4.166, -6.167, 1.346], [-1.877, 2.196, 1.474], [1.428, 1.997, 3.233], [2.864, 1.115, -0.378], [-1.396, -3.17, 1.178], [1.142, 0.019, 1.2], [-0.844, 0.59, 1.841], [-0.853, 1.934, -1.868], [1.104, 5.248, -0.007], [0.821, -1.054, -0.21], [-1.723, -4.685, 0.62], [1.328, 1.708, -0.39], [-4.304, 4.046, -0.901], [1.418, 5.038, -0.537]]}

Bond to hydrogen, length, relaxed length, force on H away from its neighbour:
C1–H16 103.6 108.5 3.006
C1–H17 121.2 108.8 -4.059
C1–H18 104.0 108.8 3.051
C4–H19 118.5 109.0 -3.581
C4–H20 113.3 109.1 -1.649
O7–H21 97.4 99.6 1.930
C9–H22 114.6 108.9 -2.736
C9–H23 100.8 109.0 5.207
C11–H24 106.3 108.3 1.208
C12–H25 100.8 108.2 4.984
C13–H26 111.9 108.1 -1.882
C14–H27 99.9 108.1 5.965
C15–H28 100.7 108.1 5.253

Nc1ccc(C[C@@H](N=O)c2ccccc2)cc1

Energy above the relaxed shape: 189 zJ

{"atoms": ["N", "C", "C", "C", "C", "C", "C", "N", "O", "C", "C", "C", "C", "C", "C", "C", "C", "H", "H", "H", "H", "H", "H", "H", "H", "H", "H", "H", "H", "H", "H"],
 "positions": [[196.8, 285.5, -294.9], [109.4, 232.6, -199.7], [84.4, 300.7, -80.4], [-7.4, 250.8, 11.0], [-77.1, 132.5, -13.4], [-171.8, 77.1, 89.1], [-98.2, -12.7, 190.3], [-200.9, -55.4, 290.1], [-185.9, 9.6, 418.5], [-38.9, -135.0, 126.5], [99.1, -145.5, 111.6], [155.0, -255.7, 47.8], [73.1, -357.1, -0.5], [-64.8, -347.7, 15.1], [-120.8, -237.1, 77.9], [-51.5, 65.1, -132.6], [40.1, 114.1, -224.8], [267.4, 346.4, -256.9], [237.2, 217.0, -356.5], [136.2, 393.5, -59.9], [-25.4, 305.4, 102.8], [-219.8, 158.3, 144.0], [-250.3, 18.5, 41.3], [-22.1, 45.3, 242.8], [162.8, -66.3, 148.6], [262.2, -262.3, 36.0], [116.4, -443.0, -49.8], [-129.0, -426.6, -21.7], [-228.0, -230.2, 90.0], [-103.2, -27.6, -153.7], [57.6, 60.5, -317.1]],
 "forces": [[0.001, 0.001, 0.035], [0.022, 0.019, -0.013], [-0.017, 0.011, -0.005], [0.02, 0.023, 0.044], [0.073, -0.015, 0.005], [-0.218, 0.145, -0.019], [-0.463, 0.365, 1.766], [1.228, 4.6, 8.993], [-0.576, -4.83, -10.657], [-0.061, -0.28, 0.044], [0.002, 0.09, 0.03], [-0.001, 0.002, -0.015], [0.005, -0.021, -0.022], [-0.061, 0.033, 0.016], [0.08, 0.004, -0.019], [0.037, -0.004, -0.042], [-0.039, -0.016, 0.019], [-0.014, -0.014, -0.01], [-0.003, 0.0, -0.003], [-0.001, -0.006, 0.004], [0.0, -0.013, -0.02], [0.028, -0.049, -0.008], [-0.018, -0.014, -0.012], [0.041, -0.01, -0.145], [-0.004, -0.009, 0.014], [-0.011, 0.005, 0.009], [-0.008, 0.017, 0.017], [0.008, -0.004, -0.003], [-0.04, -0.011, 0.009], [-0.012, -0.013, -0.004], [0.0, -0.006, -0.007]]}

Bond to hydrogen, length, relaxed length, force on H away from its neighbour:
N1–H18 100.7 100.7 -0.022
N1–H19 100.6 100.6 0.001
C3–H20 108.2 108.2 -0.005
C4–H21 108.3 108.3 -0.024
C6–H22 109.1 109.1 -0.053
C6–H23 109.0 109.0 0.026
C7–H24 109.1 109.1 -0.046
C11–H25 108.2 108.2 -0.004
C12–H26 108.0 108.0 -0.012
C13–H27 108.1 108.1 -0.024
C14–H28 108.2 108.2 -0.001
C15–H29 108.1 108.1 0.040
C16–H30 108.2 108.2 0.018
C17–H31 108.2 108.2 0.009